# Computed enthalpies of homolysis of O=CC1CC2SCOC12 (isolated molecules, 298.15 K, ±0.5 kcal/mol)

bond  radicals formed          enthalpy of homolysis (kcal/mol)
C-H   O=CC1[CH]C2SCOC12 + [H]  100.5
C-H   O=CC1CC2SCO[C]12 + [H]   98.3
C-H   O=CC1C[C]2SCOC21 + [H]   97.8
C-H   O=CC1CC2S[CH]OC12 + [H]  92.7
C-H   O=C[C]1CC2SCOC12 + [H]   91.3
C-H   O=[C]C1CC2SCOC12 + [H]   90.0
C-C   [CH]=O + [CH]1CC2SCOC12  83.2